Bond lengths and angles of CC(C)CN(C)[C@@H]1CCCN[C@@]2(F)S[C@H]3CCO[C@H]3[C@@]12C (calculated, gas phase, atoms numbered as in the SMILES, hydrogens last)

| bond | length (Å) |
| --- | --- |
| C1-C2 | 1.524 |
| C2-C3 | 1.522 |
| C2-C4 | 1.524 |
| C4-N5 | 1.463 |
| N5-C6 | 1.460 |
| N5-C7 | 1.479 |
| C7-C8 | 1.537 |
| C8-C9 | 1.526 |
| C9-C10 | 1.515 |
| C10-N11 | 1.469 |
| N11-C12 | 1.429 |
| C12-F13 | 1.409 |
| C12-S14 | 1.826 |
| S14-C15 | 1.816 |
| C15-C16 | 1.524 |
| C16-C17 | 1.517 |
| C17-O18 | 1.425 |
| O18-C19 | 1.427 |
| C19-C20 | 1.538 |
| C20-C21 | 1.532 |
| C20-C7 | 1.550 |
| C20-C12 | 1.549 |
| C19-C15 | 1.535 |

| angle | value (degrees) |
| --- | --- |
| C1-C2-C3 | 110.8 |
| C1-C2-C4 | 109.5 |
| C3-C2-C4 | 110.6 |
| C2-C4-N5 | 114.5 |
| C4-N5-C6 | 108.5 |
| C4-N5-C7 | 111.2 |
| C6-N5-C7 | 114.8 |
| N5-C7-C8 | 113.9 |
| N5-C7-C20 | 110.4 |
| C8-C7-C20 | 115.3 |
| C7-C8-C9 | 112.4 |
| C8-C9-C10 | 114.6 |
| C9-C10-N11 | 113.3 |
| C10-N11-C12 | 117.1 |